Acidities, calculated (isolated molecules, 298.15 K, ±2 kJ/mol):

CN1CCC(S)CC1=O:

ion formed: atom, deprotonation enthalpy (kJ/mol)
- CN1CCC([S-])CC1=O: S, 1441

CN1CCCCC1=O:

- CN1CCC[CH-]C1=O: C, 1577

COC(=O)C1CCN(Br)C(=O)C1:

- COC(=O)[C-]1CCN(Br)C(=O)C1: C, 1496
- COC(=O)C1[CH-]C(=O)N(Br)CC1: C, 1504

COC(=O)C1CCN(C(=O)OC)C(=O)C1:

- COC(=O)C1[CH-]C(=O)N(C(=O)OC)CC1: C, 1494
- COC(=O)[C-]1CCN(C(=O)OC)C(=O)C1: C, 1503